Geometry and vibrations (computed, isolated molecules, Å, at the energy minimum):

**CC(=O)C[C@@H](O)C(=O)O, C5H8O4**

17
C5H8O4
H -0.65 1.86 0.56
O -1.67 0.75 -0.31
H -2.40 -0.52 -2.35
O 2.13 1.74 1.68
H 0.46 -1.60 -0.25
C 0.64 -0.04 1.19
O 1.68 -0.82 1.72
O 0.15 2.32 0.88
C 0.35 -0.51 -0.24
C -1.00 -0.15 -0.78
C 1.05 1.43 1.27
H -1.72 -1.98 -1.59
H -0.73 -1.05 -2.70
H 1.11 -0.13 -0.93
C -1.50 -0.96 -1.94
H 2.37 -0.19 1.98
H -0.26 -0.17 1.80

Vibrational wavenumbers, cm⁻¹: 55, 101, 121, 139, 212, 237, 327, 339, 418, 476, 482, 517, 593, 680, 731, 808, 863, 870, 924, 979, 1055, 1104, 1136, 1208, 1212, 1262, 1315, 1344, 1391, 1413, 1432, 1453, 1471, 1486, 1488, 1748, 1824, 3018, 3040, 3049, 3095, 3120, 3171, 3445, 3693
Zero-point energy: 84.1 kcal/mol
Entropy at 298.15 K (vibrations below 60 cm^-1 counted as 60): 397.8 J/(mol K)
Rotational constants (GHz): 2.854, 1.106, 0.861

**CC(=O)OCC#CCS(C)(=O)=O, C7H10O4S**

22
C7H10O4S
H 1.57 1.55 1.98
H 0.56 1.60 -2.91
C -0.35 -1.92 2.57
H -1.39 0.94 -0.27
O -1.51 -0.02 -3.65
O -0.83 -1.40 -1.70
H -1.37 -1.85 2.92
C 1.28 0.72 -1.11
H -2.85 0.55 -1.22
S -0.96 -0.12 -2.33
H 0.30 -2.31 3.35
H 1.23 -0.03 -3.10
O -0.59 0.37 1.87
C 1.64 0.76 0.04
C -1.85 0.96 -1.26
C 1.98 0.69 1.45
H -0.30 -2.59 1.71
C 0.68 0.63 -2.43
H 3.05 0.63 1.60
H -1.86 1.95 -1.69
O 1.46 -0.52 2.03
C 0.12 -0.57 2.13

Vibrational wavenumbers, cm⁻¹: 17, 40, 74, 86, 95, 104, 171, 206, 216, 276, 289, 295, 331, 356, 386, 420, 466, 517, 563, 605, 684, 697, 780, 802, 852, 901, 981, 991, 997, 1054, 1068, 1074, 1160, 1174, 1198, 1270, 1278, 1303, 1360, 1382, 1397, 1418, 1447, 1461, 1470, 1480, 1486, 1489, 1799, 2326, 3058, 3066, 3068, 3086, 3127, 3146, 3147, 3165, 3176, 3183
Zero-point energy: 105.1 kcal/mol
Entropy at 298.15 K (vibrations below 60 cm^-1 counted as 60): 487.4 J/(mol K)
Rotational constants (GHz): 1.458, 0.492, 0.428

**N#CCCC(=O)/N=C/C1CCC1, C9H12N2O**

24
C9H12N2O
H 1.13 -0.60 -4.32
C -0.63 0.77 2.85
H -0.99 -0.00 -3.10
C -0.62 -0.27 3.99
H 0.33 1.28 2.78
N 0.05 1.88 -5.93
H -1.63 -0.49 4.33
C 0.49 -0.41 -1.65
O 1.55 -1.00 -1.68
C 0.46 1.23 -5.07
N -0.41 -0.48 -0.57
H 1.92 0.81 -3.64
H -0.23 1.42 -2.45
H 0.94 -1.35 2.91
C 0.96 0.42 -3.97
C -0.03 0.41 -2.80
C -0.14 -1.31 2.95
C 0.09 -0.29 0.59
H 0.01 -0.08 4.85
H 1.15 -0.05 0.71
H -0.54 -2.33 3.01
H -1.43 1.51 2.82
C -0.70 -0.40 1.83
H -1.73 -0.65 1.59

Vibrational wavenumbers, cm⁻¹: 22, 55, 60, 69, 88, 112, 152, 188, 248, 281, 363, 368, 378, 484, 544, 590, 629, 701, 782, 790, 815, 895, 914, 934, 947, 964, 988, 1001, 1046, 1060, 1067, 1099, 1164, 1191, 1212, 1214, 1254, 1262, 1264, 1273, 1287, 1311, 1315, 1341, 1400, 1422, 1466, 1480, 1483, 1493, 1517, 1698, 1759, 2300, 3033, 3059, 3062, 3062, 3076, 3083, 3102, 3104, 3127, 3130, 3131, 3143
Zero-point energy: 124.2 kcal/mol
Entropy at 298.15 K (vibrations below 60 cm^-1 counted as 60): 473.9 J/(mol K)
Rotational constants (GHz): 3.289, 0.290, 0.275

**CC(=O)NCCc1ccccc1, C10H13NO**

25
C10H13NO
C 0.90 -0.02 2.47
N 0.85 0.83 1.41
H 0.17 -1.41 -4.11
C -1.06 0.90 -1.96
O 0.02 -0.06 3.31
C 2.12 -0.90 2.55
C -0.62 0.34 -3.15
H 2.83 -0.72 1.73
H -0.06 2.43 0.48
H -1.41 1.93 -1.94
C -0.61 -1.16 -0.82
H 1.51 0.70 0.66
C -1.06 0.16 -0.78
H -0.61 -1.75 0.09
H -1.77 0.02 1.24
H 1.80 -1.94 2.53
H -0.68 2.04 2.09
C -0.34 1.61 1.14
C -0.17 -1.72 -2.01
H 0.17 -2.75 -2.03
C -0.17 -0.97 -3.18
H -0.63 0.93 -4.06
H -2.33 1.45 0.36
C -1.47 0.79 0.52
H 2.62 -0.71 3.50

Vibrational wavenumbers, cm⁻¹: 23, 35, 40, 57, 110, 124, 244, 296, 359, 399, 412, 446, 461, 500, 571, 618, 629, 655, 714, 760, 775, 851, 862, 920, 934, 977, 989, 1006, 1010, 1019, 1050, 1053, 1060, 1109, 1134, 1172, 1198, 1215, 1234, 1271, 1307, 1332, 1359, 1373, 1400, 1408, 1478, 1480, 1486, 1494, 1497, 1533, 1555, 1632, 1654, 1745, 3050, 3057, 3065, 3107, 3127, 3142, 3146, 3166, 3169, 3185, 3194, 3207, 3656
Zero-point energy: 133.4 kcal/mol
Entropy at 298.15 K (vibrations below 60 cm^-1 counted as 60): 455.8 J/(mol K)
Rotational constants (GHz): 1.811, 0.550, 0.476

**OCc1ccc(C(F)(F)F)cn1, C7H6F3NO**

18
C7H6F3NO
H -2.84 -0.75 1.55
C -0.68 -1.19 -0.18
H -1.23 1.04 2.69
C 0.24 -0.86 -1.15
C 1.96 0.70 -2.06
N -0.18 0.82 1.02
C 0.71 1.13 0.08
C -1.85 -0.62 2.00
F 1.38 0.89 -3.25
H 0.41 -1.51 -2.00
O -1.89 0.39 2.97
F 2.61 1.82 -1.76
C -0.86 -0.32 0.90
H -1.57 -1.57 2.46
H -1.26 -2.10 -0.24
C 0.95 0.33 -1.02
H 1.25 2.06 0.21
F 2.87 -0.26 -2.23

Vibrational wavenumbers, cm⁻¹: 12, 50, 88, 148, 206, 239, 306, 366, 404, 416, 439, 483, 507, 585, 617, 649, 664, 743, 767, 844, 849, 963, 997, 1038, 1040, 1101, 1117, 1152, 1182, 1204, 1241, 1269, 1287, 1309, 1353, 1364, 1419, 1476, 1512, 1542, 1622, 1664, 3010, 3038, 3193, 3207, 3208, 3699
Zero-point energy: 79.5 kcal/mol
Entropy at 298.15 K (vibrations below 60 cm^-1 counted as 60): 423.8 J/(mol K)
Rotational constants (GHz): 2.566, 0.469, 0.427

**C#C/C=C/C=C/NC(C)=O, C8H9NO**

19
C8H9NO
C -0.47 0.05 -0.29
H -1.81 -2.76 -2.69
H 0.45 1.80 1.48
C 2.21 0.84 2.10
C 1.09 0.93 1.37
H 2.85 -0.03 2.00
H 1.29 -0.95 0.31
H -3.44 -2.07 -2.86
O -2.79 0.22 -1.78
C 2.62 1.83 3.03
H -2.13 -1.51 -3.90
H 3.31 3.39 4.53
H -1.12 0.90 -0.20
H -0.36 -1.73 -1.35
N -0.91 -0.90 -1.20
C -2.07 -0.75 -1.92
C 3.00 2.66 3.83
C -2.38 -1.85 -2.89
C 0.66 -0.08 0.43

Vibrational wavenumbers, cm⁻¹: 26, 54, 64, 86, 142, 158, 213, 258, 309, 340, 441, 468, 483, 516, 592, 606, 618, 647, 658, 817, 872, 949, 963, 1004, 1006, 1023, 1058, 1192, 1198, 1238, 1279, 1315, 1327, 1341, 1407, 1477, 1496, 1528, 1654, 1702, 1770, 2152, 3057, 3135, 3147, 3160, 3163, 3170, 3219, 3464, 3644
Zero-point energy: 93.8 kcal/mol
Entropy at 298.15 K (vibrations below 60 cm^-1 counted as 60): 442.0 J/(mol K)
Rotational constants (GHz): 7.146, 0.370, 0.352